# Calculated geometry (gas phase, Å, at the energy minimum)

26
C11H12O3
H 5.7535 -1.3285 -0.9694
H -5.0587 -0.0294 1.9270
C -2.0622 0.7757 1.2233
H 4.6640 -2.5680 -1.6365
C 1.3786 -0.5691 -0.8448
H 0.2530 -0.9203 -2.5569
C 4.8294 -1.5000 -1.5090
H -1.8369 -0.8219 -0.9537
H 1.4939 -0.2482 0.1782
C -4.0386 0.2879 2.0339
O 2.5343 -1.0313 -1.4475
C -1.5104 1.3200 -1.2422
C 3.6888 -0.9118 -0.7385
H -1.1197 1.3074 3.1049
H 4.8770 -1.0514 -2.4984
C -1.9877 0.9745 2.5642
H -0.1314 1.3043 0.4844
H -3.5993 0.6955 4.1191
H -0.8435 1.9717 -1.7863
O -3.3124 0.3551 0.8805
O 3.7551 -0.4080 0.3487
C -3.2812 0.6548 3.0928
C -1.0426 -0.0866 -0.9797
C -1.0804 0.9156 0.1462
H -2.5662 1.4727 -1.4057
C 0.2438 -0.5609 -1.5346
SMILES: CC(=O)O/C=C/[C@@H]1C[C@H]1c1ccco1